**Electron affinities of radicals, calculated (isolated molecules, 298.15 K, from a machine-learned potential, ±2 kJ/mol)**

radical: anion | electron affinity (kJ/mol)
CC(C)c1ccc(C[NH])cc1: CC(C)c1ccc(C[NH-])cc1 | 98
CCN([N]C(F)(F)F)C1(CC)CC1(C#N)CC: CCN([N-]C(F)(F)F)C1(CC)CC1(C#N)CC | 223